Calculated reaction enthalpies from bond strengths (gas phase, 298.15 K, bond dissociation enthalpies in kJ/mol, machine-learned potential, ±2 kJ/mol)

COCC=CCCO + C -> CC + OCC=CCCO: ΔH -26.7 kJ/mol
  broken: C-O in COCC=CCCO 353.4, C-H in C 438.0
  formed: C-C in CC 376.5, O-H in OCC=CCCO 441.6

C#CCCC(=O)C(=O)O + N -> C#CCCC(N)=O + O=CO: ΔH -38.0 kJ/mol
  broken: C-C in C#CCCC(=O)C(=O)O 338.3, N-H in N 448.6
  formed: C-N in C#CCCC(N)=O 413.3, C-H in O=CO 411.6

C#Cc1coc(O)n1 + F -> C#CF + Oc1ncco1: ΔH 136.0 kJ/mol
  broken: C-C in C#Cc1coc(O)n1 607.4, F-H in F 570.3
  formed: C-F in C#CF 542.4, C-H in Oc1ncco1 499.3